# Conformers of OB(O)[C@@]12C[C@H](CNc3cc[nH]c3)CC[C@H]1CCN2 (computed, isolated molecules, atoms numbered as in the SMILES, hydrogens last, ±0.1 kcal/mol)

conformer,shape,energy above the lowest (kcal/mol)
1,H20-O1-B2-O3 0°; O1-B2-O3-H21 -179°; O1-B2-C4-C5 -75°; C5-C6-C7-N8 173°; C6-C7-N8-C9 -178°; B2 on C4 axial; N19 on C4 equatorial; C7 on C6 equatorial; C17 on C16 equatorial; hydrogen bond O3-H···N19 2.02 Å,0.00
2,H20-O1-B2-O3 174°; O1-B2-O3-H21 0°; O1-B2-C4-C5 29°; C5-C6-C7-N8 51°; C6-C7-N8-C9 50°; B2 on C4 axial; N19 on C4 equatorial; C7 on C6 equatorial; C17 on C16 equatorial,1.24
3,H20-O1-B2-O3 0°; O1-B2-O3-H21 176°; O1-B2-C4-C5 -152°; C5-C6-C7-N8 84°; C6-C7-N8-C9 -60°; B2 on C4 axial; N19 on C4 equatorial; C7 on C6 equatorial; C17 on C16 equatorial,3.83
4,H20-O1-B2-O3 -5°; O1-B2-O3-H21 3°; O1-B2-C4-C5 22°; C5-C6-C7-N8 61°; C6-C7-N8-C9 173°; B2 on C4 axial; N19 on C4 equatorial; C7 on C6 equatorial; C17 on C16 equatorial,6.67
5,H20-O1-B2-O3 0°; O1-B2-O3-H21 -1°; O1-B2-C4-C5 -140°; C5-C6-C7-N8 174°; C6-C7-N8-C9 -178°; B2 on C4 axial; N19 on C4 equatorial; C7 on C6 equatorial; C17 on C16 equatorial,6.80